# Computed enthalpies of isomers (isolated molecules, 298.15 K)

## C5H9NS (±0.007 eV)

isomer: relative enthalpy (eV)
- C1C[C@@H]2SC[C@H]2N1: 0.973
- C1C[C@@H]2SC[C@@H]2N1: 0.000

## C6H9ClO2 (±0.008 eV)

- CC(=O)/C=C\[C@@H](O)CCl: 0.026
- CC(=O)/C=C/[C@@H](O)CCl: 0.000

## C10H11N3 (±0.02 eV)

- CN(c1ccccc1)c1cn[nH]c1: 1.605
- c1ccc(CNc2cc[nH]n2)cc1: 1.236
- c1nc2c3c(ncc2[nH]1)CCCC3: 0.000

## C10H14O2 (±0.01 eV)

- C#C[C@@H]1CCCC[C@H](C(=O)O)C1: 0.004
- C#C[C@@H]1CCCC[C@@H](C(=O)O)C1: 0.000